**Computed proton affinities of COC(C=O)C=CC(N)=O (gas phase, 298.15 K, ±0.5 kcal/mol)**

{"ion_formed": "COC(C=O)C=CC(N)=[OH+]", "atom": "O", "proton_affinity_kcal_per_mol": 219.1}